# Conformers (calculated, isolated molecules, atoms numbered as in the SMILES, hydrogens last, machine-learned potential, ±0.4 kJ/mol)

## OCc1ccc2cc(O)oc2c1

| conformer | shape | relative energy (kJ/mol) |
| --- | --- | --- |
| 1 | H13-O1-C2-C3 50°; O1-C2-C3-C4 57°; C7-C8-O9-H19 -180° | 0.0 |
| 2 | H13-O1-C2-C3 -175°; O1-C2-C3-C4 -171°; C7-C8-O9-H19 179° | 3.5 |
| 3 | H13-O1-C2-C3 -172°; O1-C2-C3-C4 34°; C7-C8-O9-H19 -179° | 5.7 |
| 4 | H13-O1-C2-C3 175°; O1-C2-C3-C4 167°; C7-C8-O9-H19 0° | 8.0 |
| 5 | H13-O1-C2-C3 -172°; O1-C2-C3-C4 30°; C7-C8-O9-H19 0° | 9.4 |

## C/C(=N/OC(=O)O)c1nc(F)ncc1C#N

| conformer | shape | relative energy (kJ/mol) |
| --- | --- | --- |
| 1 | C2-N3-O4-C5 176°; N3-O4-C5-O6 180°; O4-C5-O7-H20 0°; C1-C2-C8-N9 -58°; hydrogen bond O7-H···N3 1.88 Å | 0.0 |
| 2 | C2-N3-O4-C5 -170°; N3-O4-C5-O6 1°; O4-C5-O7-H20 -179°; C1-C2-C8-N9 55° | 3.1 |
| 3 | C2-N3-O4-C5 -166°; N3-O4-C5-O6 -177°; O4-C5-O7-H20 179°; C1-C2-C8-N9 56° | 8.4 |